A distorted molecule: calculated forces (hartree/bohr, ±0.00018) and positions (bohr); atoms in the order of the SMILES, hydrogens last

# N#Cc1ccc(CC(=O)/C=C/C=O)cc1

Energy above the relaxed shape: 0.0664 hartree

atom Fx Fy Fz x y z
N1 0.1337 0.0355 0.1207 7.469 0.016 7.018
C2 -0.1339 -0.0439 -0.1325 5.947 -0.342 5.674
C3 -0.0018 0.0177 -0.0071 4.003 -1.031 3.868
C4 -0.0096 -0.0132 0.0007 4.464 -1.128 1.221
C5 -0.0260 0.0114 0.1093 2.524 -1.692 -0.526
C6 0.0013 -0.0019 -0.0109 0.025 -1.973 0.436
C7 0.0358 0.0197 0.0384 -2.177 -2.548 -1.462
C8 0.2230 0.0500 -0.1594 -4.269 -0.641 -1.080
O9 -0.2207 -0.0494 0.1540 -5.925 -1.023 0.084
C10 -0.0312 0.0174 0.0133 -3.853 1.869 -2.320
C11 0.0307 -0.0412 -0.0197 -1.857 2.672 -3.590
C12 0.0180 0.0487 -0.0167 -1.809 5.075 -4.839
O13 -0.0203 -0.0250 0.0178 -0.096 5.982 -6.143
C14 -0.0099 -0.0028 0.0030 -0.411 -1.699 3.033
C15 -0.0221 -0.0014 0.0180 1.534 -1.220 4.759
H16 0.0053 0.0024 0.0001 6.361 -0.915 0.535
H17 0.0182 -0.0048 -0.0727 2.773 -1.828 -2.384
H18 -0.0159 -0.0362 0.0122 -2.931 -4.310 -1.066
H19 0.0033 0.0078 -0.0302 -1.277 -2.720 -3.222
H20 0.0087 -0.0019 -0.0032 -5.481 3.126 -1.996
H21 -0.0092 0.0152 0.0076 -0.306 1.327 -4.050
H22 -0.0049 -0.0002 -0.0007 -3.464 6.266 -4.461
H23 0.0098 0.0009 -0.0074 -2.339 -1.875 3.798
H24 0.0177 -0.0046 -0.0344 0.955 -0.974 6.832